Bond dissociation enthalpy by substituent (calculated, gas phase, 298.15 K, ±0.5 kcal/mol)

substituent	molecule	product	bond dissociation enthalpy (kcal/mol)
carbamoyl	NC(=O)C1CCCO1	NC(=O)[C]1CCCO1 + [H]	86.1
sulfooxy	O=S(=O)(O)OC1CCCO1	O=S(=O)(O)O[C]1CCCO1 + [H]	99.9
chloro	ClC1CCCO1	Cl[C]1CCCO1 + [H]	96.5
H	C1CCOC1	[CH]1CCCO1 + [H]	93.3
cyano	N#CC1CCCO1	N#C[C]1CCCO1 + [H]	84.8